**Tautomers (calculated, gas phase, 298.15 K, machine-learned potential, ±2 kJ/mol)**

tautomer A: tautomer B, ΔH (A to B) (kJ/mol), ΔG (A to B) (kJ/mol), B at equilibrium (%)
COC(=O)CS(=O)(=O)NCCN: COC(O)=CS(=O)(=O)NCCN, 69.0, 69.8, <1
COC(=O)CS(=O)(=O)NCCO: COC(O)=CS(=O)(=O)NCCO, 72.6, 72.0, <1